# Reaction enthalpies from bond strengths (calculated, gas phase, 298.15 K, bond dissociation enthalpies in kcal/mol, ±0.5 kcal/mol)

Fc1nc(C(F)(F)F)cs1 + S -> FC(F)(F)c1csc(S)n1 + F
Broken: C-F in Fc1nc(C(F)(F)F)cs1 123.4, S-H in S 90.9
Formed: C-S in FC(F)(F)c1csc(S)n1 87.7, F-H in F 136.3
ΔH = 214.3 - 224.0 = -9.7 kcal/mol

C=Cc1ncc(C(C)(C)C)cn1 + BrBr -> C=CBr + CC(C)(C)c1cnc(Br)nc1
Broken: C-C in C=Cc1ncc(C(C)(C)C)cn1 115.0, Br-Br in BrBr 46.0
Formed: C-Br in C=CBr 79.8, C-Br in CC(C)(C)c1cnc(Br)nc1 78.1
ΔH = 161.0 - 157.9 = 3.1 kcal/mol

C=CCCC(F)C(C)C + O -> CO + C=CCCC(F)CC
Broken: C-C in C=CCCC(F)C(C)C 88.6, O-H in O 118.6
Formed: C-O in CO 91.8, C-H in C=CCCC(F)CC 100.0
ΔH = 207.2 - 191.8 = 15.4 kcal/mol